Bond lengths and angles (computed, gas phase, atoms numbered as in the SMILES, hydrogens last)

COCCC=C=CC(N)=O

bond	length (Å)
C1-O2	1.413
O2-C3	1.416
C3-C4	1.510
C4-C5	1.507
C5=C6	1.306
C6=C7	1.311
C7-C8	1.494
C8-N9	1.358
C8=O10	1.218
C1-H11	1.086
C1-H12	1.094
C1-H13	1.093
C3-H14	1.096
C3-H15	1.095
C4-H16	1.092
C4-H17	1.091
C5-H18	1.084
C7-H19	1.081
N9-H20	1.008
N9-H21	1.003

angle	value (degrees)
C1-O2-C3	111.2
O2-C3-C4	108.9
C3-C4-C5	113.6
C4-C5-C6	124.1
C5-C6-C7	175.5
C6-C7-C8	122.7
C7-C8-N9	115.3
C7-C8-O10	121.0
N9-C8-O10	123.7

CSC/N=C/CN(C)C

bond	length (Å)
C1-S2	1.801
S2-C3	1.803
C3-N4	1.449
N4=C5	1.269
C5-C6	1.496
C6-N7	1.454
N7-C8	1.451
N7-C9	1.455
C1-H10	1.087
C1-H11	1.088
C1-H12	1.086
C3-H13	1.089
C3-H14	1.095
C5-H15	1.096
C6-H16	1.093
C6-H17	1.100
C8-H18	1.101
C8-H19	1.089
C8-H20	1.089
C9-H21	1.101
C9-H22	1.088
C9-H23	1.088

angle	value (degrees)
C1-S2-C3	98.8
S2-C3-N4	111.2
C3-N4-C5	116.5
N4-C5-C6	121.9
C5-C6-N7	110.4
C6-N7-C8	110.4
C6-N7-C9	110.6
C8-N7-C9	110.2

CSC/N=C\CN(C)C

bond	length (Å)
C1-S2	1.802
S2-C3	1.807
C3-N4	1.454
N4=C5	1.272
C5-C6	1.504
C6-N7	1.452
N7-C8	1.453
N7-C9	1.451
C1-H10	1.088
C1-H11	1.086
C1-H12	1.087
C3-H13	1.092
C3-H14	1.088
C5-H15	1.089
C6-H16	1.092
C6-H17	1.102
C8-H18	1.088
C8-H19	1.089
C8-H20	1.102
C9-H21	1.089
C9-H22	1.089
C9-H23	1.101

angle	value (degrees)
C1-S2-C3	98.7
S2-C3-N4	113.7
C3-N4-C5	118.6
N4-C5-C6	129.1
C5-C6-N7	110.5
C6-N7-C8	110.4
C6-N7-C9	110.3
C8-N7-C9	110.2

COC/C=C/C=N/c1ccco1

bond	length (Å)
C1-O2	1.409
O2-C3	1.403
C3-C4	1.489
C4=C5	1.339
C5-C6	1.447
C6=N7	1.286
N7-C8	1.370
C8:C9	1.362
C9:C10	1.428
C10:C11	1.356
C11:O12	1.360
O12:C8	1.371
C1-H13	1.094
C1-H14	1.094
C1-H15	1.085
C3-H16	1.099
C3-H17	1.099
C4-H18	1.085
C5-H19	1.081
C6-H20	1.091
C9-H21	1.075
C10-H22	1.075
C11-H23	1.074

angle	value (degrees)
C1-O2-C3	111.4
O2-C3-C4	110.6
C3-C4-C5	124.8
C4-C5-C6	121.2
C5-C6-N7	120.6
C6-N7-C8	119.4
N7-C8-C9	129.1
N7-C8-O12	120.9
C9-C8-O12	110.0
C8-C9-C10	106.5
C9-C10-C11	106.1
C10-C11-O12	110.9
C11-O12-C8	106.6

OCC[C@]1(OCc2ccncn2)CC[C@H]2COCC[C@H]2C1

bond	length (Å)
O1-C2	1.416
C2-C3	1.523
C3-C4	1.533
C4-O5	1.445
O5-C6	1.408
C6-C7	1.503
C7:C8	1.388
C8:C9	1.388
C9:N10	1.334
N10:C11	1.333
C11:N12	1.330
C4-C13	1.524
C13-C14	1.534
C14-C15	1.541
C15-C16	1.524
C16-O17	1.415
O17-C18	1.417
C18-C19	1.519
C19-C20	1.530
C20-C21	1.537
C21-C4	1.544
N12:C7	1.337
C20-C15	1.532
O1-H22	0.962
C2-H23	1.096
C2-H24	1.089
C3-H25	1.092
C3-H26	1.091
C6-H27	1.094
C6-H28	1.092
C8-H29	1.079
C9-H30	1.082
C11-H31	1.082
C13-H32	1.091
C13-H33	1.089
C14-H34	1.091
C14-H35	1.090
C15-H36	1.094
C16-H37	1.098
C16-H38	1.089
C18-H39	1.088
C18-H40	1.098
C19-H41	1.091
C19-H42	1.093
C20-H43	1.096
C21-H44	1.092
C21-H45	1.091

angle	value (degrees)
O1-C2-C3	112.8
C2-C3-C4	115.1
C3-C4-O5	104.1
C3-C4-C13	109.8
C3-C4-C21	111.5
O5-C4-C13	110.5
O5-C4-C21	109.5
C13-C4-C21	111.3
C4-O5-C6	117.3
O5-C6-C7	110.0
C6-C7-C8	123.3
C6-C7-N12	115.0
C8-C7-N12	121.7
C7-C8-C9	116.6